Reaction energies (calculated, gas phase, 298.15 K, from a machine-learned potential, ±0.03 eV):

reaction	type	ΔH (eV)
CC(C)(C)N1CCC(C(=O)O)CC1 + methylamine, CN -> CNC(=O)C1CCN(C(C)(C)C)CC1 + water, O	condensation of the acid with methylamine	-0.266
NC(=O)c1ccc(C2CC2)o1 + chlorine, ClCl -> NC(=O)c1ccc(C2CC2Cl)o1 + hydrogen chloride, Cl	chlorination of a saturated carbon	-1.198
CS(=O)(=O)C(Br)CC(F)F -> CS(=O)(=O)C=CC(F)F + hydrogen bromide, Br	loss of hydrogen bromide	0.787
FC(F)C1CSCS1 + methane, C -> CC1CSCS1 + FCF	exchange of groups with methane	0.345
CC(C)c1ccc2nc(C(C)C)[nH]c2c1 + chlorine, ClCl -> CC(C)c1cc(Cl)c2nc(C(C)C)[nH]c2c1 + hydrogen chloride, Cl	chlorination of the aromatic ring	-1.251
OC1CN(Br)CCO1 -> BrN1C=COCC1 + water, O	loss of water	0.611